Calculated reaction thermochemistry (gas phase, 298.15 K, ±4 kJ/mol)

| reaction | reaction enthalpy (kJ/mol) | ΔG (kJ/mol) |
| --- | --- | --- |
| C=CCC(=O)NC[N+](=O)[O-] + CCS(C)(=O)=O = C=CC(CS(C)(=O)=O)C(=O)NC[N+](=O)[O-] + methane, C | -12.3 | 3.5 |